# Tautomeric equilibria (computed, isolated molecules, 298.15 K, from a machine-learned potential, ±2 kJ/mol)

tautomer A	tautomer B	ΔH (A to B) (kJ/mol)	ΔG (A to B) (kJ/mol)
NCC(CCl)CC(=O)O	NCC(C=C(O)O)CCl	87.6	90.6
CC(=O)ON1CCN(C(C)=O)CC1	C=C(O)ON1CCN(C(C)=O)CC1	96.9	100.4
CC(=O)ON1CCN(C(C)=O)CC1	C=C(O)N1CCN(OC(C)=O)CC1	97.2	98.5
CC(=O)ON1CCN(C(C)=O)CC1	C=C(O)ON1CCN(C(=C)O)CC1	192.2	197.1